**Computed electron affinities of radicals (isolated molecules, 298.15 K, ±0.02 eV)**

radical: anion, electron affinity (eV)
COCOC(=O)[N]CCl: COCOC(=O)[N-]CCl, 3.467
O=C(F)[CH]C(F)(F)F: O=C(F)[CH-]C(F)(F)F, 3.224
COC(=O)c1nc2ccc([O])cc2[nH]1: COC(=O)c1nc2ccc([O-])cc2[nH]1, 2.577
COC(=O)C1=Nc2ccc(O)cc2[N]1: COC(=O)c1nc2ccc(O)cc2[n-]1, 3.332
O=C(O)[CH]C=CO: O=C(O)[CH-]C=CO, 1.716
[O]C=CCC(=O)O: O=C(O)CC=C[O-], 2.899